Conformers, computed (gas phase, atoms numbered as in the SMILES, hydrogens last, from a machine-learned potential, ±0.1 kcal/mol)

O/N=C/C#C[C@@H]1CO[C@H]1SC1CCCCC1:

{"conformer": "1", "shape": "H17-O1-N2-C3 180°; O8-C9-S10-C11 -86°; C9-S10-C11-C12 64°; S10 on C11 equatorial", "relative_energy_kcal_per_mol": 0.00}
{"conformer": "2", "shape": "H17-O1-N2-C3 -180°; O8-C9-S10-C11 50°; C9-S10-C11-C12 145°; S10 on C11 equatorial", "relative_energy_kcal_per_mol": 0.40}
{"conformer": "3", "shape": "H17-O1-N2-C3 180°; O8-C9-S10-C11 -67°; C9-S10-C11-C12 165°; S10 on C11 equatorial", "relative_energy_kcal_per_mol": 0.52}
{"conformer": "4", "shape": "H17-O1-N2-C3 -180°; O8-C9-S10-C11 -73°; C9-S10-C11-C12 166°; S10 on C11 equatorial", "relative_energy_kcal_per_mol": 0.62}
{"conformer": "5", "shape": "H17-O1-N2-C3 180°; O8-C9-S10-C11 -167°; C9-S10-C11-C12 78°; S10 on C11 equatorial", "relative_energy_kcal_per_mol": 1.98}

O/N=C\C#C[C@@H]1CO[C@@H]1SC1CCCCC1:

{"conformer": "1", "shape": "H17-O1-N2-C3 180°; O8-C9-S10-C11 79°; C9-S10-C11-C12 -72°; S10 on C11 equatorial", "relative_energy_kcal_per_mol": 0.00}
{"conformer": "2", "shape": "H17-O1-N2-C3 179°; O8-C9-S10-C11 67°; C9-S10-C11-C12 -162°; S10 on C11 equatorial", "relative_energy_kcal_per_mol": 0.10}
{"conformer": "3", "shape": "H17-O1-N2-C3 -179°; O8-C9-S10-C11 83°; C9-S10-C11-C12 -68°; S10 on C11 equatorial", "relative_energy_kcal_per_mol": 0.22}
{"conformer": "4", "shape": "H17-O1-N2-C3 180°; O8-C9-S10-C11 66°; C9-S10-C11-C12 -157°; S10 on C11 axial", "relative_energy_kcal_per_mol": 0.68}
{"conformer": "5", "shape": "H17-O1-N2-C3 180°; O8-C9-S10-C11 153°; C9-S10-C11-C12 -170°; S10 on C11 equatorial", "relative_energy_kcal_per_mol": 1.83}